Conformers (computed, gas phase, atoms numbered as in the SMILES, hydrogens last, ±0.4 kJ/mol)

**CC(=O)Oc1cc(Br)ccn1**

conformer	shape	relative energy (kJ/mol)
1	C1-C2-O4-C5 178°; C2-O4-C5-C6 76°	0.0
2	C1-C2-O4-C5 27°; C2-O4-C5-C6 -144°	11.2

17
CC(=O)Oc1cc(Br)ccn1 conformer 1, 0.0 kJ/mol
C 1.7083 -1.6606 2.4125
C 0.6160 -1.0276 1.6106
O -0.5350 -0.9245 1.9227
O 1.1150 -0.5589 0.4264
C 0.2004 0.0147 -0.4391
C -0.2705 1.2951 -0.1700
C -1.1287 1.8438 -1.1036
Br -1.8205 3.5718 -0.8367
C -1.4781 1.1227 -2.2392
C -0.9383 -0.1457 -2.3812
N -0.1062 -0.7061 -1.4947
H 1.2962 -2.0512 3.3355
H 2.1674 -2.4584 1.8333
H 2.4776 -0.9217 2.6267
H 0.0207 1.8194 0.7261
H -2.1427 1.5337 -2.9828
H -1.1815 -0.7465 -3.2467

17
CC(=O)Oc1cc(Br)ccn1 conformer 2, 11.2 kJ/mol
C -0.8526 -2.3787 -0.3962
C -1.2570 -1.9042 0.9695
O -2.0159 -2.4733 1.6907
O -0.6300 -0.7718 1.4660
C -0.1313 0.1874 0.6359
C 1.0543 0.8002 1.0422
C 1.5235 1.8276 0.2484
Br 3.1100 2.7202 0.7170
C 0.8288 2.2036 -0.8972
C -0.3322 1.5096 -1.1917
N -0.8226 0.5170 -0.4379
H 0.1831 -2.1339 -0.6182
H -1.4794 -1.8991 -1.1425
H -1.0061 -3.4523 -0.4258
H 1.5598 0.4782 1.9386
H 1.1770 3.0054 -1.5286
H -0.9095 1.7642 -2.0701

**CC(=O)Oc1cc(CN)ccn1**

conformer	shape	relative energy (kJ/mol)
1	C1-C2-O4-C5 177°; C2-O4-C5-C6 71°; C6-C7-C8-N9 -145°; C7-C8-N9-H19 68°	0.0
2	C1-C2-O4-C5 -179°; C2-O4-C5-C6 -61°; C6-C7-C8-N9 -149°; C7-C8-N9-H19 -172°	0.2
3	C1-C2-O4-C5 -179°; C2-O4-C5-C6 -67°; C6-C7-C8-N9 85°; C7-C8-N9-H19 -58°	0.9
4	C1-C2-O4-C5 177°; C2-O4-C5-C6 72°; C6-C7-C8-N9 91°; C7-C8-N9-H19 -58°	2.3

**CC(=O)Oc1cc(CO)ccn1**

conformer	shape	relative energy (kJ/mol)
1	C1-C2-O4-C5 178°; C2-O4-C5-C6 65°; C6-C7-C8-O9 -148°; C7-C8-O9-H19 64°	0.0
2	C1-C2-O4-C5 175°; C2-O4-C5-C6 90°; C6-C7-C8-O9 5°; C7-C8-O9-H19 -176°	1.7
3	C1-C2-O4-C5 -178°; C2-O4-C5-C6 -65°; C6-C7-C8-O9 -174°; C7-C8-O9-H19 -176°	2.0
4	C1-C2-O4-C5 -21°; C2-O4-C5-C6 135°; C6-C7-C8-O9 -2°; C7-C8-O9-H19 177°	12.2
5	C1-C2-O4-C5 23°; C2-O4-C5-C6 -138°; C6-C7-C8-O9 -174°; C7-C8-O9-H19 -180°	12.6

**CC(=O)Oc1cc(Cc2ccccc2)ccn1**

conformer	shape	relative energy (kJ/mol)
1	C1-C2-O4-C5 -179°; C2-O4-C5-C6 -66°; C6-C7-C8-C9 114°; C7-C8-C9-C10 120°	0.0
2	C1-C2-O4-C5 179°; C2-O4-C5-C6 70°; C6-C7-C8-C9 -138°; C7-C8-C9-C10 -113°	0.7
3	C1-C2-O4-C5 175°; C2-O4-C5-C6 96°; C6-C7-C8-C9 -41°; C7-C8-C9-C10 -60°	0.9
4	C1-C2-O4-C5 179°; C2-O4-C5-C6 72°; C6-C7-C8-C9 145°; C7-C8-C9-C10 114°	1.2
5	C1-C2-O4-C5 179°; C2-O4-C5-C6 68°; C6-C7-C8-C9 123°; C7-C8-C9-C10 -65°	1.3

**CC(=O)Oc1cc(S)ccn1**

conformer	shape	relative energy (kJ/mol)
1	C1-C2-O4-C5 179°; C2-O4-C5-C6 58°; C6-C7-S8-H16 -4°	0.0
2	C1-C2-O4-C5 172°; C2-O4-C5-C6 101°; C6-C7-S8-H16 -178°	0.3
3	C1-C2-O4-C5 176°; C2-O4-C5-C6 84°; C6-C7-S8-H16 -179°	0.6

18
CC(=O)Oc1cc(S)ccn1 conformer 1, 0.0 kJ/mol
C -1.8674 -1.3566 2.6570
C -0.8101 -1.1056 1.6283
O 0.0687 -1.8570 1.3142
O -0.9803 0.1357 1.0866
C -0.0781 0.5683 0.1298
C 0.1085 -0.1642 -1.0355
C 0.9725 0.3597 -1.9868
S 1.3191 -0.4399 -3.5090
C 1.5900 1.5849 -1.7236
C 1.3130 2.2162 -0.5251
N 0.4883 1.7222 0.4079
H -1.7646 -2.3649 3.0401
H -2.8511 -1.2136 2.2156
H -1.7601 -0.6348 3.4639
H -0.3943 -1.1083 -1.1756
H 0.5998 -1.5393 -3.2643
H 2.2712 2.0317 -2.4332
H 1.7749 3.1655 -0.2906

18
CC(=O)Oc1cc(S)ccn1 conformer 2, 0.3 kJ/mol
C 0.2207 3.6103 -0.4076
C -0.2092 2.2435 0.0224
O -1.1243 1.9752 0.7450
O 0.6061 1.2954 -0.5342
C 0.4101 0.0015 -0.0801
C -0.3254 -0.8633 -0.8741
C -0.4706 -2.1733 -0.4311
S -1.4028 -3.2865 -1.4150
C 0.1309 -2.5327 0.7753
C 0.8418 -1.5698 1.4720
N 0.9917 -0.3061 1.0600
H 1.1543 3.8550 0.0963
H 0.4061 3.6279 -1.4782
H -0.5422 4.3303 -0.1360
H -0.7676 -0.5135 -1.7952
H -1.2903 -4.3354 -0.5945
H 0.0511 -3.5368 1.1658
H 1.3197 -1.8218 2.4090

18
CC(=O)Oc1cc(S)ccn1 conformer 3, 0.6 kJ/mol
C 1.5535 -2.8241 -1.6680
C 0.5583 -1.8813 -1.0695
O -0.6153 -2.0733 -0.9298
O 1.1774 -0.7250 -0.6871
C 0.3475 0.2703 -0.1960
C -0.0114 0.2351 1.1424
C -0.7961 1.2761 1.6232
S -1.2683 1.2534 3.3120
C -1.1673 2.2876 0.7357
C -0.7405 2.2032 -0.5779
N 0.0124 1.2057 -1.0582
H 1.9664 -2.3791 -2.5708
H 2.3740 -2.9862 -0.9730
H 1.0643 -3.7619 -1.9035
H 0.3098 -0.5810 1.7723
H -1.9772 2.3857 3.2787
H -1.7741 3.1217 1.0566
H -1.0132 2.9730 -1.2872

**CC(=O)Oc1cc([N+](=O)[O-])ccn1**

conformer	shape	relative energy (kJ/mol)
1	C1-C2-O4-C5 -178°; C2-O4-C5-C6 -78°; C6-C7-N8-O9 177°	0.0
2	C1-C2-O4-C5 31°; C2-O4-C5-C6 -147°; C6-C7-N8-O9 -1°	13.3

19
CC(=O)Oc1cc([N+](=O)[O-])ccn1 conformer 1, 0.0 kJ/mol
C 1.1841 -0.8568 3.4395
C 1.1188 -0.4013 2.0179
O 1.8894 0.3200 1.4546
O 0.0146 -0.9333 1.4029
C -0.1424 -0.6133 0.0698
C -0.6305 0.6436 -0.2703
C -0.8160 0.8685 -1.6167
N -1.3349 2.1747 -2.0563
O -1.4305 2.3610 -3.2585
O -1.6358 2.9782 -1.1890
C -0.5310 -0.1033 -2.5614
C -0.0531 -1.3132 -2.0829
N 0.1441 -1.5720 -0.7843
H 0.2960 -0.5200 3.9701
H 2.0753 -0.4536 3.9055
H 1.1966 -1.9437 3.4705
H -0.8481 1.3972 0.4681
H -0.6801 0.0827 -3.6120
H 0.1835 -2.1153 -2.7674

19
CC(=O)Oc1cc([N+](=O)[O-])ccn1 conformer 2, 13.3 kJ/mol
C -0.6706 -2.8567 -0.4429
C 0.1949 -2.7273 0.7763
O 0.4538 -3.6130 1.5279
O 0.8236 -1.5038 0.9885
C 0.2630 -0.3378 0.5768
C 1.1449 0.6678 0.1767
C 0.5692 1.8690 -0.1683
N 1.4403 2.9761 -0.6019
O 2.6425 2.7698 -0.6165
O 0.8960 4.0217 -0.9180
C -0.8035 2.0624 -0.1259
C -1.5653 0.9822 0.2860
N -1.0481 -0.2011 0.6420
H -0.3468 -2.1969 -1.2435
H -1.6941 -2.6010 -0.1840
H -0.6265 -3.8926 -0.7625
H 2.2101 0.5107 0.1441
H -1.2419 3.0075 -0.3994
H -2.6415 1.0628 0.3443